# Geometry and vibrations (calculated, isolated molecules, Å, at the energy minimum)

## N[C@H]1C[C@@H](B(O)O)[C@@H](CCO)N1, C6H15BN2O3

27
C6H15BN2O3
H 0.5288 -3.1286 1.5588
H -1.5935 -0.5590 1.0876
O 1.3784 -0.9533 1.9493
H -3.5262 -0.4462 -1.9601
B 0.8508 -1.3907 0.7848
H 1.8282 0.8312 -1.7988
C 1.7889 0.5478 -0.7458
H -3.1890 -1.8692 -0.1952
H -2.5827 0.5364 0.1429
C 1.3049 1.7437 0.0771
H -0.7820 0.6267 -1.5909
H 1.6225 -0.0012 1.9115
C 0.6984 -0.5164 -0.5359
C -0.5609 0.3702 -0.5482
O -2.7665 -1.0247 -2.0446
C -1.8105 -0.2366 0.0659
N 1.8965 1.7053 1.4278
H 2.7865 0.2284 -0.4447
N -0.1338 1.5637 0.2058
H 0.6637 -1.1999 -1.3851
H -1.5920 -2.1657 -0.8695
C -2.3583 -1.4063 -0.7339
H 1.3832 2.3394 2.0272
H 1.5390 2.6908 -0.4184
H 2.8608 2.0164 1.4019
O 0.4068 -2.6874 0.7147
H -0.6423 2.3853 -0.0841

Vibrational wavenumbers, cm⁻¹: 54, 66, 91, 115, 150, 190, 212, 237, 275, 302, 331, 355, 432, 446, 466, 496, 538, 570, 603, 678, 704, 782, 812, 848, 864, 903, 933, 953, 979, 989, 1023, 1040, 1052, 1059, 1063, 1101, 1128, 1154, 1178, 1185, 1209, 1221, 1248, 1262, 1281, 1335, 1338, 1357, 1380, 1384, 1405, 1418, 1426, 1432, 1451, 1458, 1488, 1496, 1524, 1630, 2991, 3005, 3010, 3030, 3048, 3066, 3074, 3100, 3126, 3342, 3485, 3567, 3579, 3843, 3845
Zero-point energy: 147.5 kcal/mol
Entropy at 298.15 K (vibrations below 60 cm^-1 counted as 60): 458.4 J/(mol K)
Rotational constants (GHz): 1.283, 0.708, 0.545

## Cc1cccc(C(=O)C[C@]2(C#N)NC[C@H]3[C@@H](S(C)(=O)=O)C[C@@H]3N2)c1, C17H21N3O3S

45
C17H21N3O3S
C 2.5590 -0.3398 2.4116
H 5.9980 1.5580 4.1472
H -3.9422 -1.1489 -0.1827
C -4.1851 1.2157 -5.1184
H 0.5860 0.4449 -1.0711
H -4.8787 2.0430 -5.2502
C 2.2800 -1.3486 3.3336
H -3.2125 1.4732 -5.5292
C 4.4571 -1.0360 4.3139
N -0.2291 -0.1587 -1.0178
H -2.1035 -1.6994 -1.8142
H 3.9847 1.0898 1.7246
S -4.0402 0.9893 -3.3718
H 1.3327 -1.8675 3.3190
C -0.7734 -0.0349 0.3517
H -3.4624 0.5472 -0.2709
N -2.0324 -0.7523 0.5626
C 3.7926 0.3131 2.4527
H 6.3399 1.0983 2.4840
H -0.8093 -0.8325 -3.7700
C 1.5848 0.0731 1.3616
H 6.8595 0.0604 3.8149
H -1.1344 0.9006 -4.0678
H -1.8175 -1.7428 0.5340
C 4.7517 -0.0199 3.4015
H 0.3684 -1.6571 1.1265
H 5.1957 -1.3137 5.0547
H 3.0261 -2.4795 4.9953
H -3.2757 -1.1490 -3.8207
C 3.2349 -1.6951 4.2821
O 1.8780 0.9168 0.5364
C -1.0485 1.3923 0.6937
O -5.2905 0.4860 -2.8793
H -1.6200 1.2766 -1.7189
C -3.1165 -0.4775 -0.4065
C 6.0621 0.7120 3.4623
C -2.8670 -0.3318 -3.2291
N -1.2529 2.5022 0.9453
C 0.2260 -0.5983 1.3582
H -4.5840 0.3108 -5.5673
H -0.2158 -0.5340 2.3530
C -1.2908 0.2498 -1.9134
O -3.4898 2.1939 -2.8194
C -1.3625 0.0444 -3.4373
C -2.4826 -0.6742 -1.7644

Vibrational wavenumbers, cm⁻¹: 16, 20, 28, 38, 40, 62, 91, 100, 112, 143, 148, 175, 182, 197, 209, 216, 237, 247, 270, 292, 317, 345, 360, 377, 412, 418, 420, 434, 471, 478, 490, 514, 525, 536, 575, 595, 601, 632, 674, 691, 702, 713, 739, 756, 784, 792, 818, 844, 874, 889, 914, 919, 936, 948, 965, 972, 984, 986, 1000, 1005, 1017, 1037, 1049, 1058, 1068, 1071, 1090, 1120, 1124, 1148, 1167, 1177, 1186, 1192, 1195, 1214, 1223, 1239, 1252, 1262, 1279, 1285, 1318, 1323, 1334, 1346, 1350, 1356, 1371, 1386, 1420, 1424, 1440, 1448, 1458, 1462, 1462, 1463, 1489, 1497, 1500, 1504, 1507, 1526, 1634, 1653, 1738, 2281, 3015, 3032, 3042, 3044, 3060, 3072, 3073, 3102, 3104, 3110, 3130, 3133, 3139, 3166, 3174, 3176, 3194, 3195, 3210, 3492, 3505
Zero-point energy: 229.5 kcal/mol
Entropy at 298.15 K (vibrations below 60 cm^-1 counted as 60): 662.4 J/(mol K)
Rotational constants (GHz): 0.759, 0.083, 0.081

## CC(=O)Nc1cncc(S)c1, C7H8N2OS

19
C7H8N2OS
H 3.0005 0.0470 -2.2369
H -1.5641 0.4309 -0.5923
H 1.6453 -1.0515 1.8283
C 0.1558 -0.2707 0.4810
C 2.2340 0.7734 -2.4992
H -3.8013 0.5136 0.1044
O -0.1160 0.9899 -2.1245
C 0.5930 -0.8287 1.6857
C -1.5133 -0.8461 2.5547
N -0.2152 -1.1112 2.6994
H 2.0592 -0.3033 -0.2656
N 1.1227 -0.0272 -0.5036
C 0.9568 0.5928 -1.7160
H -2.1532 -1.0814 3.3955
H 2.0025 0.6970 -3.5567
C -1.1996 0.0025 0.3262
H 2.6203 1.7736 -2.3067
C -2.0459 -0.2941 1.3911
S -3.7816 -0.0065 1.3352

Vibrational wavenumbers, cm⁻¹: 37, 47, 78, 115, 126, 186, 247, 259, 336, 364, 430, 454, 523, 544, 565, 625, 665, 714, 728, 880, 923, 927, 938, 944, 971, 1025, 1034, 1058, 1136, 1195, 1242, 1268, 1300, 1346, 1406, 1447, 1477, 1482, 1499, 1558, 1622, 1626, 1762, 2717, 3056, 3132, 3143, 3166, 3176, 3244, 3634
Zero-point energy: 89.2 kcal/mol
Entropy at 298.15 K (vibrations below 60 cm^-1 counted as 60): 440.5 J/(mol K)
Rotational constants (GHz): 1.785, 0.560, 0.428

## CSc1c(CN)ccc(CN)c1[N+](=O)[O-], C9H13N3O2S

28
C9H13N3O2S
C 0.4470 -0.4587 0.3992
H 2.3691 1.8814 2.2156
C 0.8924 1.6269 -0.7102
H -3.1276 -0.2628 -1.6106
N -3.6799 1.3611 -0.4451
H -3.3638 2.2941 -0.2143
H -3.6979 0.8328 0.4182
S 0.9122 -1.7935 1.4702
H 1.9171 -3.8201 0.8183
H 3.2035 -0.3687 0.5562
C 2.7416 0.6120 0.6590
N -1.7801 -1.4822 0.1781
O -2.6940 -1.2457 0.9545
H 1.5810 2.4237 -0.9602
C 1.5788 -2.9544 0.2536
C -2.7519 0.7340 -1.3803
C -1.3198 0.6577 -0.9016
H -2.7706 1.2990 -2.3117
H 0.7994 -3.2498 -0.4421
H 2.4222 -2.5152 -0.2735
O -1.5982 -2.5431 -0.3972
H -0.7230 2.4893 -1.8270
C -0.8462 -0.3862 -0.1137
C -0.4068 1.6659 -1.1993
H 3.3337 1.3097 0.0666
N 2.8433 1.0010 2.0617
H 2.3803 0.3086 2.6367
C 1.3381 0.5830 0.0991

Vibrational wavenumbers, cm⁻¹: 57, 66, 71, 93, 98, 114, 141, 164, 171, 180, 229, 235, 263, 276, 314, 336, 347, 420, 446, 458, 492, 509, 609, 681, 697, 719, 733, 793, 807, 847, 861, 874, 896, 905, 925, 976, 981, 982, 1000, 1104, 1107, 1139, 1147, 1179, 1188, 1245, 1279, 1312, 1352, 1372, 1374, 1390, 1394, 1410, 1444, 1471, 1488, 1494, 1502, 1508, 1589, 1603, 1643, 1659, 1670, 3051, 3059, 3059, 3106, 3108, 3146, 3162, 3170, 3186, 3498, 3500, 3585, 3587
Zero-point energy: 140.2 kcal/mol
Entropy at 298.15 K (vibrations below 60 cm^-1 counted as 60): 527.7 J/(mol K)
Rotational constants (GHz): 0.751, 0.464, 0.333

## CP(C)[N@]1C[C@H]1[S@@](C)=O, C5H12NOPS

21
C5H12NOPS
H -2.4207 2.8090 0.5385
O 2.9979 -2.1388 -1.1697
H 1.2621 1.7966 -1.6559
H 0.7064 -0.6336 -1.8014
H 2.4201 1.4684 -0.2632
H 1.3759 -3.4146 0.8716
H -0.7563 3.3097 0.2427
S 2.2441 -1.4527 -0.0948
H -3.1395 0.0331 0.4110
C 1.5389 1.1724 -0.8144
C 0.9137 -2.5582 0.3874
H 0.3848 -2.8768 -0.5095
H -1.9360 -1.1918 0.0196
H -1.7512 -0.2143 1.4968
N 0.4551 0.6154 0.0123
P -1.1577 1.0450 -0.5104
C 1.1844 -0.2546 -0.9011
H -1.1199 2.2414 1.6168
H 0.2546 -2.0384 1.0798
C -1.3805 2.4867 0.5876
C -2.0764 -0.2039 0.4563

Vibrational wavenumbers, cm⁻¹: 41, 69, 100, 118, 188, 210, 216, 228, 244, 267, 278, 306, 354, 399, 424, 659, 689, 705, 729, 743, 828, 857, 891, 901, 937, 955, 959, 968, 1030, 1084, 1114, 1123, 1155, 1223, 1312, 1323, 1326, 1342, 1454, 1459, 1467, 1469, 1472, 1483, 1500, 3029, 3033, 3042, 3111, 3114, 3122, 3126, 3127, 3130, 3149, 3161, 3215
Zero-point energy: 105.7 kcal/mol
Entropy at 298.15 K (vibrations below 60 cm^-1 counted as 60): 449.0 J/(mol K)
Rotational constants (GHz): 2.466, 0.662, 0.568

## C#CC#Cc1ccnc(OCS(C)(=O)=O)c1OC(F)(F)F, C12H8F3NO4S

29
C12H8F3NO4S
O -2.8898 -0.1563 -1.4509
C -0.0683 -1.0254 -0.4537
C 1.1197 0.0902 2.3079
H -3.0588 0.0362 1.3412
C 3.9219 3.7178 0.2147
F 2.4360 0.2445 2.2018
C 0.7248 0.0304 0.0121
O 0.4554 0.6042 1.2422
H -2.3987 -2.9543 0.6111
C 3.1537 2.6412 -0.1363
C -3.9092 -0.4848 0.9101
N 0.0792 -1.5713 -1.6378
F 0.8912 -1.2097 2.4694
O -4.4553 -2.0653 -1.0975
H -4.7033 0.2167 0.6656
C 1.0244 -1.0716 -2.4460
H 2.5747 0.3722 -2.7891
H -4.2801 -1.2659 1.5674
C 1.6873 0.5673 -0.8326
H 1.1130 -1.5432 -3.4144
C 2.4751 1.6848 -0.4417
F 0.6991 0.7334 3.3776
C 4.6023 4.6689 0.5230
C 1.8392 -0.0145 -2.1014
O -1.0132 -1.4906 0.3994
C -2.0509 -2.2655 -0.1537
H -1.7534 -2.7917 -1.0584
S -3.4153 -1.2015 -0.6242
H 5.1994 5.5039 0.7942

Vibrational wavenumbers, cm⁻¹: 17, 28, 29, 40, 46, 52, 80, 96, 137, 170, 188, 189, 200, 225, 242, 290, 313, 328, 335, 351, 381, 400, 449, 457, 470, 488, 503, 522, 532, 556, 586, 624, 639, 639, 641, 655, 684, 704, 708, 784, 789, 836, 846, 873, 939, 949, 973, 985, 1007, 1043, 1114, 1147, 1182, 1221, 1230, 1244, 1254, 1285, 1306, 1311, 1331, 1353, 1360, 1389, 1445, 1461, 1466, 1481, 1513, 1600, 1647, 2120, 2295, 3062, 3091, 3167, 3170, 3177, 3197, 3227, 3460
Zero-point energy: 117.7 kcal/mol
Entropy at 298.15 K (vibrations below 60 cm^-1 counted as 60): 614.2 J/(mol K)
Rotational constants (GHz): 0.485, 0.167, 0.147